Calculated conformers (gas phase, atoms numbered as in the SMILES, hydrogens last, ±0.1 kcal/mol):

**OB(O)CC[C@@H](Br)CCl**

conformer,shape,energy above the lowest (kcal/mol)
1,H10-O1-B2-O3 -179°; O1-B2-O3-H11 -1°; O1-B2-C4-C5 -172°; B2-C4-C5-C6 62°; C4-C5-C6-Br7 62°,0.00
2,H10-O1-B2-O3 -4°; O1-B2-O3-H11 177°; O1-B2-C4-C5 -45°; B2-C4-C5-C6 -86°; C4-C5-C6-Br7 59°,2.73
3,H10-O1-B2-O3 -180°; O1-B2-O3-H11 179°; O1-B2-C4-C5 95°; B2-C4-C5-C6 175°; C4-C5-C6-Br7 -68°,3.24
4,H10-O1-B2-O3 1°; O1-B2-O3-H11 -1°; O1-B2-C4-C5 -20°; B2-C4-C5-C6 -62°; C4-C5-C6-Br7 173°,5.08
5,H10-O1-B2-O3 6°; O1-B2-O3-H11 -4°; O1-B2-C4-C5 65°; B2-C4-C5-C6 67°; C4-C5-C6-Br7 -74°,5.51

**NCc1cc[nH]c1C(=O)O**

conformer,shape,energy above the lowest (kcal/mol)
1,H11-N1-C2-C3 -64°; N1-C2-C3-C4 136°; N6-C7-C8-O9 8°; C7-C8-O10-H18 11°; hydrogen bond O10-H···N1 1.72 Å,0.00
2,H11-N1-C2-C3 52°; N1-C2-C3-C4 -106°; N6-C7-C8-O9 -2°; C7-C8-O10-H18 179°,3.77
3,H11-N1-C2-C3 60°; N1-C2-C3-C4 -1°; N6-C7-C8-O9 0°; C7-C8-O10-H18 -180°,4.76
4,H11-N1-C2-C3 59°; N1-C2-C3-C4 0°; N6-C7-C8-O9 -180°; C7-C8-O10-H18 180°,5.54

**CN[C@@H]1C[C@@H](C(=O)N[C@@H]2CCCOC2)CC[C@@H]1CNc1cnno1**

conformer,shape,energy above the lowest (kcal/mol)
1,C1-N2-C3-C4 -168°; C4-C5-C6-O7 127°; C5-C6-N8-C9 170°; C6-N8-C9-C10 -72°; C16-C17-C18-N19 169°; N2 on C3 equatorial; C6 on C5 axial; C18 on C17 axial; N8 on C9 axial,0.00
2,C1-N2-C3-C4 39°; C4-C5-C6-O7 58°; C5-C6-N8-C9 177°; C6-N8-C9-C10 -79°; C16-C17-C18-N19 -60°; N2 on C3 axial; C6 on C5 equatorial; C18 on C17 equatorial; N8 on C9 axial; hydrogen bond N19-H···N2 2.07 Å,0.97
3,C1-N2-C3-C4 52°; C4-C5-C6-O7 50°; C5-C6-N8-C9 -175°; C6-N8-C9-C10 -157°; C16-C17-C18-N19 -176°; N2 on C3 axial; C6 on C5 equatorial; C18 on C17 equatorial; N8 on C9 equatorial,1.87
4,C1-N2-C3-C4 38°; C4-C5-C6-O7 53°; C5-C6-N8-C9 -178°; C6-N8-C9-C10 60°; C16-C17-C18-N19 -60°; N2 on C3 axial; C6 on C5 equatorial; C18 on C17 equatorial; N8 on C9 equatorial; hydrogen bond N19-H···N2 2.05 Å,2.93
5,C1-N2-C3-C4 -65°; C4-C5-C6-O7 -171°; C5-C6-N8-C9 178°; C6-N8-C9-C10 62°; C16-C17-C18-N19 72°; N2 on C3 axial; C6 on C5 equatorial; C18 on C17 equatorial; N8 on C9 equatorial,3.12